Reaction thermochemistry, calculated (isolated molecules, 298.15 K, ±0.02 to 0.05 eV):

reaction	type	ΔH (eV)
N + O=C(O)C1CCC(CCCC2CC(S)C2)C1 ⇌ NC(=O)C1CCC(CCCC2CC(S)C2)C1 + O	reverse of the hydrolysis of the C(=O)-N bond	-0.059
NC(=O)C1CCC(CCCC2CC(S)C2Cl)C1 + Cl ⇌ NC(=O)C1CCC(CCCC2CC(S)C2)C1 + ClCl	reverse of the chlorination of a saturated carbon	1.369
NC(=O)C1CCC(CC(Cl)CC2CC(S)C2)C1 + Cl ⇌ NC(=O)C1CCC(CCCC2CC(S)C2)C1 + ClCl	reverse of the chlorination of a saturated carbon	1.370
CC1CCC(C(N)=O)C1 + CCCC1CC(S)C1 ⇌ NC(=O)C1CCC(CCCC2CC(S)C2)C1 + C	reverse of the exchange of groups with methane	-0.124
CC(CCS)CCCC1CCC(C(N)=O)C1 ⇌ NC(=O)C1CCC(CCCC2CC(S)C2)C1 + [H][H]	reverse of the opening of the four-membered ring with hydrogen	1.328
CC1CC(S)C1 + CCCC1CCC(C(N)=O)C1 ⇌ NC(=O)C1CCC(CCCC2CC(S)C2)C1 + C	reverse of the exchange of groups with methane	-0.143
CC(S)CCCCCC1CCC(C(N)=O)C1 ⇌ NC(=O)C1CCC(CCCC2CC(S)C2)C1 + [H][H]	reverse of the opening of the four-membered ring with hydrogen	1.351
C=C(C)[N+](=O)[O-] + Cl ⇌ CC(CCl)[N+](=O)[O-]	reverse of the loss of hydrogen chloride	-0.579
CC(C(Cl)Cl)[N+](=O)[O-] + Cl ⇌ CC(CCl)[N+](=O)[O-] + ClCl	reverse of the chlorination of a saturated carbon	1.086
CC(Cl)(CCl)[N+](=O)[O-] + Cl ⇌ CC(CCl)[N+](=O)[O-] + ClCl	reverse of the chlorination of a saturated carbon	1.112
CC(CO)[N+](=O)[O-] + Cl ⇌ CC(CCl)[N+](=O)[O-] + O	reverse of the exchange of chlorine for hydroxyl	-0.139
CC(N)CCl + 2 O ⇌ CC(CCl)[N+](=O)[O-] + 3 [H][H]	reverse of the reduction of the nitro group with hydrogen	4.583
CCCl + CC[N+](=O)[O-] ⇌ CC(CCl)[N+](=O)[O-] + C	reverse of the exchange of groups with methane	-0.147
CC + O=[N+]([O-])CCCl ⇌ CC(CCl)[N+](=O)[O-] + C	reverse of the exchange of groups with methane	-0.279
C[SiH2]c1cc(Cl)co1 + Cl ⇌ C[SiH2]c1ccco1 + ClCl	reverse of the chlorination of the aromatic ring	1.125
C[SiH2]c1occc1[N+](=O)[O-] + O ⇌ C[SiH2]c1ccco1 + O[N+](=O)[O-]	reverse of the nitration of the aromatic ring with nitric acid	1.264
ClC[SiH2]c1ccco1 + Cl ⇌ C[SiH2]c1ccco1 + ClCl	reverse of the chlorination of a saturated carbon	1.042
C[SiH2]c1ccc([N+](=O)[O-])o1 + O ⇌ C[SiH2]c1ccco1 + O[N+](=O)[O-]	reverse of the nitration of the aromatic ring with nitric acid	1.108
C[SiH2]c1ccc(Cl)o1 + Cl ⇌ C[SiH2]c1ccco1 + ClCl	reverse of the chlorination of the aromatic ring	1.165
O=C1C(Cl)CC=CC1CF ⇌ O=C1C=CC=CC1CF + Cl	reverse of the addition of hydrogen chloride to the C=C bond	0.279
OC1(O)C=CC=CC1CF ⇌ O=C1C=CC=CC1CF + O	reverse of the hydration of the carbonyl group	0.072
N#CC1(O)C=CC=CC1CF ⇌ O=C1C=CC=CC1CF + C#N	reverse of the addition of hydrogen cyanide to the carbonyl group	0.268
O=C1C=CC=CC1(Cl)CF + Cl ⇌ O=C1C=CC=CC1CF + ClCl	reverse of the chlorination of a saturated carbon	1.164
O=C1C(CF)C=CC(Br)C1Br ⇌ O=C1C=CC=CC1CF + BrBr	reverse of the addition of bromine to the C=C bond	0.755
O=C1CC(Cl)C=CC1CF ⇌ O=C1C=CC=CC1CF + Cl	reverse of the addition of hydrogen chloride to the C=C bond	0.333
O=C1C=CC=CC1C(F)Cl + Cl ⇌ O=C1C=CC=CC1CF + ClCl	reverse of the chlorination of a saturated carbon	1.337
OC1C=CC=CC1CF ⇌ O=C1C=CC=CC1CF + [H][H]	reverse of the hydrogenation of the C=O bond	0.470
CC(C)C(Cl)CCN ⇌ CC(C)C=CCN + Cl	reverse of the addition of hydrogen chloride to the C=C bond	0.706
CC(C)CCCN ⇌ CC(C)C=CCN + [H][H]	reverse of the hydrogenation of the C=C bond	1.204
CC(C)CC(Br)CN ⇌ CC(C)C=CCN + Br	reverse of the addition of hydrogen bromide to the C=C bond	0.821
CC(C)CC(O)CN ⇌ CC(C)C=CCN + O	reverse of the addition of water to the C=C bond	0.564
CC(C)CC(Cl)CN ⇌ CC(C)C=CCN + Cl	reverse of the addition of hydrogen chloride to the C=C bond	0.736
CC(C=CCN)CCl + Cl ⇌ CC(C)C=CCN + ClCl	reverse of the chlorination of a saturated carbon	1.238
CC(C)C(Br)CCN ⇌ CC(C)C=CCN + Br	reverse of the addition of hydrogen bromide to the C=C bond	0.792
CC(C)C(O)CCN ⇌ CC(C)C=CCN + O	reverse of the addition of water to the C=C bond	0.554
CN1CC(S)OC(Cl)C1 + Cl ⇌ CN1CCOC(S)C1 + ClCl	reverse of the chlorination of a saturated carbon	1.320
SC1CN(CCl)CCO1 + Cl ⇌ CN1CCOC(S)C1 + ClCl	reverse of the chlorination of a saturated carbon	1.440
CCc1cnc(Cl)cc1C(=O)OC + Cl ⇌ CCc1cnccc1C(=O)OC + ClCl	reverse of the chlorination of the aromatic ring	1.317
COC(=O)c1ccncc1CCCl + Cl ⇌ CCc1cnccc1C(=O)OC + ClCl	reverse of the chlorination of a saturated carbon	1.259
CCc1cnccc1C(=O)O + CO ⇌ CCc1cnccc1C(=O)OC + O	reverse of the hydrolysis of the C(=O)-O bond	-0.223
CCc1cnc([N+](=O)[O-])cc1C(=O)OC + O ⇌ CCc1cnccc1C(=O)OC + O[N+](=O)[O-]	reverse of the nitration of the aromatic ring with nitric acid	1.236
CCc1cncc(Cl)c1C(=O)OC + Cl ⇌ CCc1cnccc1C(=O)OC + ClCl	reverse of the chlorination of the aromatic ring	1.116
CCc1cnccc1C(=O)OCCl + Cl ⇌ CCc1cnccc1C(=O)OC + ClCl	reverse of the chlorination of a saturated carbon	1.213
CCc1cnccc1C + COC=O ⇌ CCc1cnccc1C(=O)OC + C	reverse of the exchange of groups with methane	-0.289
CCc1c(C(=O)OC)ccnc1[N+](=O)[O-] + O ⇌ CCc1cnccc1C(=O)OC + O[N+](=O)[O-]	reverse of the nitration of the aromatic ring with nitric acid	1.138
CC(=O)Oc1cc(C(C)C)c(C(=O)OCCl)o1 + Cl ⇌ COC(=O)c1oc(OC(C)=O)cc1C(C)C + ClCl	reverse of the chlorination of a saturated carbon	1.232
CCC + COC(=O)c1oc(OC(C)=O)cc1C ⇌ COC(=O)c1oc(OC(C)=O)cc1C(C)C + C	reverse of the exchange of groups with methane	-0.180
CC(=O)O + COC(=O)c1oc(O)cc1C(C)C ⇌ COC(=O)c1oc(OC(C)=O)cc1C(C)C + O	reverse of the hydrolysis of the C(=O)-O bond	0.150
COC(=O)c1oc(OC(C)=O)cc1C(C)CCl + Cl ⇌ COC(=O)c1oc(OC(C)=O)cc1C(C)C + ClCl	reverse of the chlorination of a saturated carbon	1.265
CC(=O)Oc1cc(C(C)C)c(C(=O)O)o1 + CO ⇌ COC(=O)c1oc(OC(C)=O)cc1C(C)C + O	reverse of the hydrolysis of the C(=O)-O bond	-0.209
COC(=O)c1oc(OC(C)=O)c(Cl)c1C(C)C + Cl ⇌ COC(=O)c1oc(OC(C)=O)cc1C(C)C + ClCl	reverse of the chlorination of the aromatic ring	1.077
COC(=O)c1oc(OC(C)=O)c([N+](=O)[O-])c1C(C)C + O ⇌ COC(=O)c1oc(OC(C)=O)cc1C(C)C + O[N+](=O)[O-]	reverse of the nitration of the aromatic ring with nitric acid	1.027
NCc1cccc(B(O)O)c1COC1CSC1Cl + Cl ⇌ NCc1cccc(B(O)O)c1COC1CSC1 + ClCl	reverse of the chlorination of a saturated carbon	1.009
NCc1cc(Cl)cc(B(O)O)c1COC1CSC1 + Cl ⇌ NCc1cccc(B(O)O)c1COC1CSC1 + ClCl	reverse of the chlorination of the aromatic ring	1.077
NCc1ccc(Cl)c(B(O)O)c1COC1CSC1 + Cl ⇌ NCc1cccc(B(O)O)c1COC1CSC1 + ClCl	reverse of the chlorination of the aromatic ring	1.050
NCc1cccc(B(O)O)c1C(Cl)OC1CSC1 + Cl ⇌ NCc1cccc(B(O)O)c1COC1CSC1 + ClCl	reverse of the chlorination of a saturated carbon	1.241
COC1CSC1 + Cc1c(CN)cccc1B(O)O ⇌ NCc1cccc(B(O)O)c1COC1CSC1 + C	reverse of the exchange of groups with methane	-0.450
CN + Cc1cccc(B(O)O)c1COC1CSC1 ⇌ NCc1cccc(B(O)O)c1COC1CSC1 + C	reverse of the exchange of groups with methane	-0.366
NCc1cccc(B(O)O)c1COC1CS(=O)C1 + O ⇌ NCc1cccc(B(O)O)c1COC1CSC1 + OO	reverse of the oxidation of the sulfur atom with hydrogen peroxide	1.914
NCc1ccc([N+](=O)[O-])c(B(O)O)c1COC1CSC1 + O ⇌ NCc1cccc(B(O)O)c1COC1CSC1 + O[N+](=O)[O-]	reverse of the nitration of the aromatic ring with nitric acid	1.227
CS(=O)C(Br)C(Br)C=CC=O ⇌ CS(=O)C=CC=CC=O + BrBr	reverse of the addition of bromine to the C=C bond	0.933
CS(=O)C=CC(O)CC=O ⇌ CS(=O)C=CC=CC=O + O	reverse of the addition of water to the C=C bond	0.275
CS(=O)C=CCC(Br)C=O ⇌ CS(=O)C=CC=CC=O + Br	reverse of the addition of hydrogen bromide to the C=C bond	0.377
CS(=O)CCC=CC=O ⇌ CS(=O)C=CC=CC=O + [H][H]	reverse of the hydrogenation of the C=C bond	1.104
CS(=O)C=CC(Br)C(Br)C=O ⇌ CS(=O)C=CC=CC=O + BrBr	reverse of the addition of bromine to the C=C bond	0.757
CS(=O)C1CC=CCC1C=CC=O ⇌ CS(=O)C=CC=CC=O + C=CC=C	reverse of the Diels-Alder reaction with 1,3-butadiene	1.554
CS(=O)C1C=CC(C=O)CC1 ⇌ CS(=O)C=CC=CC=O + C=C	reverse of the Diels-Alder reaction with ethylene	1.636
CS(=O)C=CC=CC=NO + O ⇌ CS(=O)C=CC=CC=O + NO	reverse of the oxime formation	0.633
COC(=O)N1CCC(C(C)(C)C)CC1Cl + Cl ⇌ COC(=O)N1CCC(C(C)(C)C)CC1 + ClCl	reverse of the chlorination of a saturated carbon	1.466
CC(C)(C)C1CCN(C(=O)O)CC1 + CO ⇌ COC(=O)N1CCC(C(C)(C)C)CC1 + O	reverse of the hydrolysis of the C(=O)-O bond	-0.169
CC + COC(=O)N1CCC(C(C)C)CC1 ⇌ COC(=O)N1CCC(C(C)(C)C)CC1 + C	reverse of the exchange of groups with methane	-0.167
COC(=O)N1CCC(C(C)(C)C)C(Cl)C1 + Cl ⇌ COC(=O)N1CCC(C(C)(C)C)CC1 + ClCl	reverse of the chlorination of a saturated carbon	1.288